Computed heats of reaction (isolated molecules, 298.15 K, ±0.6 kcal/mol)

reaction	heat of reaction (kcal/mol)	ΔG (kcal/mol)
C=CN1CCOC(C(=O)O)C1 + hydrogen chloride, Cl -> O=C(O)C1CN(CCCl)CCO1	-8.7	1.9
CC1CC(C(C)C)CO1 + methane, C -> ethane, CC + CCC1COC(C)C1	4.5	3.2